Reaction enthalpies from bond strengths (calculated, isolated molecules, 298.15 K, bond dissociation enthalpies in kJ/mol, machine-learned potential, ±2 kJ/mol):

C=COC(C=C)C(C)C + Br -> C=COC(C=C)C(C)(C)Br + [H][H]
Broken: C-H in C=COC(C=C)C(C)C 403.8, Br-H in Br 364.7
Formed: C-Br in C=COC(C=C)C(C)(C)Br 287.3, H-H in [H][H] 435.4
ΔH = 768.5 - 722.7 = 45.8 kJ/mol